# Reaction energies (calculated, isolated molecules, 298.15 K, from a machine-learned potential, ±4 kJ/mol)

{"reaction": "C1=CC(c2cccs2)C(c2ccccc2)CC1 + O[N+](=O)[O-] -> O=[N+]([O-])c1ccccc1C1CCC=CC1c1cccs1 + O", "delta_h_kj_per_mol": -119}
{"reaction": "C1=CC(c2ccncc2)CCC1 + Cl -> ClC1CCCC(c2ccncc2)C1", "delta_h_kj_per_mol": -68}